Electron affinities of radicals (calculated, isolated molecules, 298.15 K, ±2 kJ/mol):

radical	anion	electron affinity (kJ/mol)
NCOP([O])(=O)O	NCOP(=O)([O-])O	411.5
CC(C)(C)N1CC[C](S(C)(=O)=O)CC1=O	CC(C)(C)N1CC[C-](S(C)(=O)=O)CC1=O	202.1
[CH2]S(=O)(=O)C1CCN(C(C)(C)C)C(=O)C1	[CH2-]S(=O)(=O)C1CCN(C(C)(C)C)C(=O)C1	246.5
CC(C)(C)N1CCC(S(C)(=O)=O)[CH]C1=O	CC(C)(C)N1CCC(S(C)(=O)=O)[CH-]C1=O	213.3
CN(C)COC(=O)[CH]Br	CN(C)COC(=O)[CH-]Br	196.3
[C]#CCCC(CCO)=NO	[C-]#CCCC(CCO)=NO	324.3
C#CCCC(CC[O])=NO	C#CCCC(CC[O-])=NO	227.6
C#CCCC(CCO)=N[O]	C#CCCC(CCO)=N[O-]	202.7
COC[N]c1cccc(OC(C)=O)c1	COC[N-]c1cccc(OC(C)=O)c1	198.8
[CH2]C(=O)Oc1cccc(NCOC)c1	[CH2-]C(=O)Oc1cccc(NCOC)c1	211.6
[NH]N=CC=Cc1ccncc1	[NH-]N=CC=Cc1ccncc1	214.2
[CH2]C(=O)Nc1scnc1N(CC#N)COCF	[CH2-]C(=O)Nc1scnc1N(CC#N)COCF	228.7
CC(=O)[N]c1scnc1N(CC#N)COCF	CC(=O)[N-]c1scnc1N(CC#N)COCF	288.0
CC(=O)Nc1scnc1N([CH]C#N)COCF	CC(=O)Nc1scnc1N([CH-]C#N)COCF	207.7